Geometry, calculated (isolated molecules, Å, at the energy minimum)

N#C[C@@H]1CC[C@@H]2O[C@@H](CN)CC[C@]12CC(=O)[C@H]1CO[C@@H]2S[C@@H]21, C16H22N2O3S

44
N#C[C@@H]1CC[C@@H]2O[C@@H](CN)CC[C@]12CC(=O)[C@H]1CO[C@@H]2S[C@@H]21 C16H22N2O3S
C -2.0083 0.1706 -1.3967
O -1.0852 0.9419 -0.6221
H -0.1346 1.1502 1.1142
H 1.2589 -2.1973 0.8136
C -1.6103 -1.2942 -1.4058
C -2.0059 0.7912 -2.7738
H -2.8419 -1.1098 2.7069
H -3.0128 0.2821 -0.9754
O 4.5777 1.5828 0.3050
H -2.4442 -1.8348 0.4954
H 1.5084 1.1590 -0.7479
C 3.3867 0.1210 -1.0980
H -3.0727 0.5050 1.0602
H -2.3705 -1.8683 -1.9373
H 2.9790 2.1819 1.4192
H -1.9311 -0.0047 3.7139
N -0.7461 -3.7185 2.9657
H 3.2639 -0.9273 -1.3341
C 4.6961 0.6741 -0.7143
H -0.9903 0.7079 -3.1813
H 5.6126 0.1071 -0.6801
C -0.7177 -2.5885 2.7182
H 0.9863 -1.3045 -0.6874
H -2.6705 0.2083 -3.4129
H 3.0580 2.8752 -0.2286
H 0.1525 -0.7195 2.8728
C -1.4612 -1.8262 0.0169
C 3.2009 1.9814 0.3757
C 2.3826 0.8181 -0.1887
H -2.2064 1.6642 2.0424
C -1.9985 -0.4226 2.7128
C -0.9279 0.5132 0.7153
C 0.9474 -1.2361 0.3988
C -2.1575 0.6608 1.6264
N -2.5070 2.1573 -2.7003
C -0.6944 -1.1746 2.3555
C 1.9060 -0.1650 0.8716
S 4.1205 1.1541 -2.4049
C -0.5015 -0.9592 0.8416
H -2.5112 2.5828 -3.6167
H -1.8874 2.7067 -2.1195
H -0.6777 -1.4046 -1.9638
O 2.2451 -0.0817 2.0323
H -1.1098 -2.8593 0.0153

Rotational constants (GHz): 0.338, 0.197, 0.148

N#C[C@@H]1CC[C@@H]2O[C@]12C/N=N/c1cn[nH]n1, C9H10N6O

26
N#C[C@@H]1CC[C@@H]2O[C@]12C/N=N/c1cn[nH]n1 C9H10N6O
N -3.6948 -1.1266 1.8754
N -1.0208 -0.8471 -0.2478
H 2.1107 1.7048 1.4199
H 0.3694 -2.3708 0.2265
H 2.5038 2.5371 -0.8370
C 1.4309 0.4234 -2.6536
C 2.1682 -0.3322 0.8209
C 0.2366 -1.5528 -0.4810
C 2.6146 1.4656 -0.6943
C 2.7263 1.0649 0.7848
O 2.6674 -1.1619 -0.2462
C -3.5241 0.3820 0.2405
H -5.4988 -0.3780 2.4284
H 0.1979 -1.9471 -1.4997
H -3.1940 0.9660 -0.5972
H 0.4632 1.2309 -1.0066
C 1.3881 0.6901 -1.2177
H 3.7516 1.1156 1.1469
C 1.3744 -0.5800 -0.3809
N -1.6911 -1.3730 0.6630
N 1.4596 0.1968 -3.7873
C -2.9087 -0.7051 0.8857
N -4.6838 0.6161 0.8441
N -4.7203 -0.3059 1.7981
H 1.9766 -0.8500 1.7512
H 3.4970 1.1372 -1.2359

Rotational constants (GHz): 1.072, 0.258, 0.241

N#C[C@@H]1CCC[C@@H](B(O)O)[C@H]2CC[C@H](CC(=O)n3cnnn3)[C@@H]21, C14H20BN5O3

43
N#C[C@@H]1CCC[C@@H](B(O)O)[C@H]2CC[C@H](CC(=O)n3cnnn3)[C@@H]21 C14H20BN5O3
H 0.9893 -1.1011 -2.5301
N -0.9646 -4.0323 0.8980
N -1.0783 -4.7531 1.9490
H -3.6504 -2.9023 2.2589
C -1.5202 2.3438 -0.4813
H -0.3479 0.3099 0.7856
H -2.2046 0.3715 -0.8811
H -0.8498 -3.0703 -1.4309
H 4.1734 1.7452 1.5060
H -2.2735 2.8117 -1.1167
O 1.4671 0.4381 2.4779
H 1.6889 -2.3923 -1.5417
C -0.1331 0.1973 -0.2782
H 0.3338 -1.7954 0.3461
N -0.8294 0.9747 -3.6058
O -3.2507 -1.5305 -0.0271
H 0.0645 2.5108 1.6064
H 0.2116 3.3559 -1.3142
H 2.6035 -0.7434 0.0354
N -2.1929 -4.4045 2.6730
C -1.1729 -2.0712 -1.1415
H -0.7057 4.2684 -0.1447
C 2.1847 -0.3475 -0.8947
C 0.0439 -1.3149 -0.5919
C -2.7531 -3.4349 2.0055
C -0.3116 3.2735 -0.3582
C -1.0301 0.9556 -2.4661
O 3.6256 1.2283 2.0959
C -2.2504 -2.1922 -0.1103
H -1.5991 -1.5718 -2.0095
C 0.6557 2.8911 0.7691
H 1.1482 3.7927 1.1379
C -1.2725 0.9227 -1.0179
H 1.9172 0.0544 3.2346
B 2.3197 1.1650 1.6973
C 1.7469 1.8634 0.3990
H 2.5596 2.4077 -0.0974
N -2.0186 -3.1776 0.8997
C 1.2618 -1.3906 -1.5125
H 3.0155 -0.0638 -1.5401
H 1.1251 1.3456 -1.5748
H -1.9684 2.2325 0.5091
C 1.2418 0.8299 -0.6178

Rotational constants (GHz): 0.359, 0.192, 0.159

N#C[C@@H]1CCC[C@@](C=O)([N+](=O)[O-])C[C@@H]1N, C9H13N3O3

28
N#C[C@@H]1CCC[C@@](C=O)([N+](=O)[O-])C[C@@H]1N C9H13N3O3
O 0.9032 0.3452 -3.6560
N 1.4100 -0.1817 1.4168
C 0.5747 0.0354 -1.3529
H -0.9392 -1.5727 1.5485
O -0.9534 1.0753 -2.8121
H 2.1045 -1.3994 -2.1217
H 0.7717 1.8442 1.5914
H -2.1200 -0.0232 -0.8129
H 1.3659 1.8520 -0.6155
C -0.8753 0.5813 3.0841
C 2.0138 -0.4556 -1.5645
C 0.4941 0.9063 1.0955
H -0.3902 1.7988 -0.6413
H 1.4402 -0.3219 2.4202
O 2.9774 0.1151 -1.1261
C -1.6419 -0.8966 -0.3662
C -0.9187 0.5762 1.6161
H -1.5730 1.3973 1.3122
C -0.3049 -1.1830 -1.0439
H -2.3006 -1.7420 -0.5662
H 2.3479 0.0605 1.1226
H -0.4636 -1.7185 -1.9821
N 0.1376 0.5424 -2.7221
N -0.7915 0.5522 4.2375
H -2.5230 -0.8236 1.5910
C -1.5300 -0.7488 1.1467
H 0.2823 -1.8378 -0.3980
C 0.5019 1.2225 -0.4009

Rotational constants (GHz): 1.132, 0.431, 0.367

N#C[C@@H]1CCC[C@@](C=O)([N+](=O)[O-])C[C@H]1N, C9H13N3O3

28
N#C[C@@H]1CCC[C@@](C=O)([N+](=O)[O-])C[C@H]1N C9H13N3O3
C -0.5206 -0.6477 1.0021
C -0.5186 2.2647 1.6114
N 1.9346 -0.4292 0.8547
C -0.5858 -1.1911 -0.4131
H -0.6294 -1.4928 1.6789
C 0.6686 1.9177 -0.5159
O 0.2628 -2.9557 -1.6749
H 1.5284 2.1290 1.4282
H 2.7491 0.0500 1.2176
H 1.6476 1.6324 -0.9006
C 0.6541 1.6377 0.9912
O -2.9862 -1.0031 -0.3018
H -1.4101 -0.0336 1.1440
C -0.1032 -0.2751 -1.5544
O 0.5986 -3.0553 0.4591
H 0.7159 0.1604 2.5041
H -0.4619 1.6840 -2.3027
C -2.0343 -1.5632 -0.7714
H -2.1260 -2.3400 -1.5490
C -0.4097 1.2042 -1.3254
N -1.4568 2.7478 2.0847
H -0.5646 -0.6155 -2.4817
C 0.7171 0.1547 1.4077
H 0.5695 2.9954 -0.6493
H 0.9707 -0.4128 -1.6661
N 0.1735 -2.5037 -0.5442
H 2.0106 -1.3985 1.1363
H -1.3939 1.3395 -0.8693

Rotational constants (GHz): 0.933, 0.502, 0.442

N#C[C@@H]1CCC[C@](C=O)([N+](=O)[O-])C[C@H]1N, C9H13N3O3

28
N#C[C@@H]1CCC[C@](C=O)([N+](=O)[O-])C[C@H]1N C9H13N3O3
H 0.3153 1.1556 -1.6247
N -1.9581 0.1422 -1.7265
H 2.9464 0.4971 0.7556
O -0.3296 -2.9778 -1.2722
H 1.7144 -1.3219 -0.5413
O -2.7780 0.6347 -0.9701
H 1.1404 -0.5195 2.0210
C 1.7280 -0.2706 -0.8366
C -0.5294 0.4963 1.1704
H 2.5943 -0.1487 -1.4867
C 0.4826 0.0770 -1.6510
N 1.4616 2.3253 3.3053
H -2.2957 0.5033 2.1771
C -0.8141 -2.0125 -1.7999
H -1.9501 -1.0015 0.5927
N -1.3094 0.4660 2.4005
H -1.2474 -2.0443 -2.8115
H 1.8781 1.6794 0.0385
C 1.2538 1.4809 2.5425
H 0.6207 -0.1835 -2.7003
C 1.9367 0.6400 0.3702
H -1.1057 1.2726 2.9780
C 0.9636 0.4467 1.5418
H -0.7071 1.4037 0.5787
O -1.9877 0.2254 -2.9462
H -0.3152 -1.5943 0.6741
C -0.9186 -0.7424 0.3620
C -0.7898 -0.6291 -1.1415

Rotational constants (GHz): 0.977, 0.429, 0.379